# Reaction thermochemistry, calculated (isolated molecules, 298.15 K, ±0.5 to 1 kcal/mol)

reaction	type	heat of reaction (kcal/mol)	ΔG (kcal/mol)	log10 K
Clc1ncns1 + O[N+](=O)[O-] → O=[N+]([O-])c1nsc(Cl)n1 + O	nitration of the aromatic ring with nitric acid	-19.8	-18.6	13.6
Clc1ncns1 + ClCl → Clc1nsc(Cl)n1 + Cl	chlorination of the aromatic ring	-26.7	-26.2	19.2
CCc1csc(Cc2ccccc2)n1 + ClCl → CCc1nc(Cc2ccccc2)sc1Cl + Cl	chlorination of the aromatic ring	-25.2	-24.6	18.1
CCc1csc(Cc2ccccc2)n1 + ClCl → CCc1csc(C(Cl)c2ccccc2)n1 + Cl	chlorination of a saturated carbon	-26.7	-26.0	19.0
CCc1csc(Cc2ccccc2)n1 + ClCl → CCc1csc(Cc2ccccc2Cl)n1 + Cl	chlorination of the aromatic ring	-29.7	-28.8	21.1
CCc1csc(Cc2ccccc2)n1 + O[N+](=O)[O-] → CCc1nc(Cc2ccccc2)sc1[N+](=O)[O-] + O	nitration of the aromatic ring with nitric acid	-25.2	-23.5	17.2
CCc1csc(Cc2ccccc2)n1 + ClCl → ClCCc1csc(Cc2ccccc2)n1 + Cl	chlorination of a saturated carbon	-28.7	-28.1	20.6
CCc1csc(Cc2ccccc2)n1 + C → CCc1csc(C)n1 + Cc1ccccc1	exchange of groups with methane	2.6	-1.3	0.9
CCc1csc(Cc2ccccc2)n1 + O[N+](=O)[O-] → CCc1csc(Cc2cccc([N+](=O)[O-])c2)n1 + O	nitration of the aromatic ring with nitric acid	-30.7	-29.0	21.2
CSC1CCNCNC(Cc2ccccc2)C1 + O[N+](=O)[O-] → CSC1CCNCNC(Cc2ccccc2[N+](=O)[O-])C1 + O	nitration of the aromatic ring with nitric acid	-28.9	-26.6	19.5
CSC1CCNCNC(Cc2ccccc2)C1 + ClCl → CSC1CCNCNC(Cc2ccccc2)C1Cl + Cl	chlorination of a saturated carbon	-33.2	-32.3	23.7
CSC1CCNCNC(Cc2ccccc2)C1 + ClCl → CSC1CC(Cl)NCNC(Cc2ccccc2)C1 + Cl	chlorination of a saturated carbon	-34.9	-34.6	25.3
CSC1CCNCNC(Cc2ccccc2)C1 + O[N+](=O)[O-] → CSC1CCNCNC(Cc2cccc([N+](=O)[O-])c2)C1 + O	nitration of the aromatic ring with nitric acid	-30.6	-28.9	21.2
CSC1CCNCNC(Cc2ccccc2)C1 + C → CSC1CCNCNC(C)C1 + Cc1ccccc1	exchange of groups with methane	2.8	-0.7	0.5
CSC1CCNCNC(Cc2ccccc2)C1 + OO → CS(=O)C1CCNCNC(Cc2ccccc2)C1 + O	oxidation of the sulfur atom with hydrogen peroxide	-53.6	-52.2	38.3
CSC1CCNCNC(Cc2ccccc2)C1 + ClCl → CSC1CCNCNC(Cc2cccc(Cl)c2)C1 + Cl	chlorination of the aromatic ring	-29.8	-29.2	21.4
CSC1CCNCNC(Cc2ccccc2)C1 + ClCl → CSC1CCNCNC(Cc2ccc(Cl)cc2)C1 + Cl	chlorination of the aromatic ring	-30.6	-29.7	21.8
CC(=O)C1CCCC1N[N+](=O)[O-] + C#N → CC(O)(C#N)C1CCCC1N[N+](=O)[O-]	addition of hydrogen cyanide to the carbonyl group	-10.4	1.6	-1.2
CC(=O)C1CCCC1N[N+](=O)[O-] + NO → CC(=NO)C1CCCC1N[N+](=O)[O-] + O	oxime formation	-10.5	-9.8	7.2
CC(=O)C1CCCC1N[N+](=O)[O-] + C → CC1CCCC1N[N+](=O)[O-] + CC=O	exchange of groups with methane	10.1	7.1	-5.2
CC(=O)C1CCCC1N[N+](=O)[O-] + CN → CN=C(C)C1CCCC1N[N+](=O)[O-] + O	imine formation with methylamine	-1.2	0.0	0.0
CC(=O)C1CCCC1N[N+](=O)[O-] + CO → COC(C)(O)C1CCCC1N[N+](=O)[O-]	addition of methanol to the carbonyl group	-10.1	4.1	-3.0
CC(=O)C1CCCC1N[N+](=O)[O-] + [H][H] → CC(O)C1CCCC1N[N+](=O)[O-]	hydrogenation of the C=O bond	-14.3	-5.3	3.9
CC(=O)C1CCCC1N[N+](=O)[O-] + ClCl → CC(=O)C1CC(Cl)CC1N[N+](=O)[O-] + Cl	chlorination of a saturated carbon	-31.6	-30.7	22.5
CC(=O)C1CCCC1N[N+](=O)[O-] + ClCl → CC(=O)C1C(Cl)CCC1N[N+](=O)[O-] + Cl	chlorination of a saturated carbon	-31.0	-30.2	22.1